Vibrations, calculated (gas phase, harmonic)

F[C@H]1CCC[C@@H]2CCCC[C@@H]21, C10H17F:

Vibrational wavenumbers, cm⁻¹: 122, 146, 175, 213, 264, 301, 338, 364, 401, 437, 457, 512, 533, 604, 691, 757, 812, 845, 859, 868, 886, 902, 926, 988, 990, 1003, 1010, 1047, 1065, 1076, 1094, 1112, 1129, 1152, 1174, 1176, 1222, 1243, 1272, 1290, 1296, 1318, 1332, 1353, 1361, 1366, 1373, 1385, 1388, 1394, 1396, 1407, 1412, 1421, 1482, 1487, 1490, 1496, 1499, 1506, 1513, 3013, 3015, 3019, 3024, 3029, 3032, 3033, 3038, 3041, 3055, 3064, 3068, 3072, 3075, 3083, 3087, 3096
Zero-point energy: 161.5 kcal/mol
Entropy at 298.15 K (vibrations below 60 cm^-1 counted as 60): 392.9 J/(mol K)
Rotational constants (GHz): 1.813, 0.880, 0.774

F[C@H]1CCC[C@H]2CCCC[C@@H]2CC1, C12H21F:

Vibrational wavenumbers, cm⁻¹: 65, 94, 108, 187, 220, 249, 257, 277, 313, 337, 357, 386, 415, 450, 456, 484, 540, 553, 628, 724, 773, 792, 829, 864, 871, 876, 914, 942, 962, 969, 980, 1009, 1048, 1060, 1066, 1078, 1082, 1103, 1121, 1132, 1155, 1161, 1170, 1190, 1225, 1228, 1254, 1262, 1283, 1295, 1309, 1319, 1330, 1339, 1352, 1371, 1378, 1381, 1386, 1388, 1391, 1397, 1405, 1413, 1421, 1426, 1478, 1485, 1488, 1492, 1494, 1498, 1503, 1508, 1533, 2974, 2988, 3003, 3005, 3017, 3018, 3021, 3025, 3031, 3039, 3049, 3054, 3061, 3061, 3069, 3073, 3073, 3078, 3085, 3092, 3123
Zero-point energy: 197.6 kcal/mol
Entropy at 298.15 K (vibrations below 60 cm^-1 counted as 60): 443.6 J/(mol K)
Rotational constants (GHz): 1.585, 0.484, 0.406

F[C@H]1CCC[C@@H]2CCCC[C@H]2CC1, C12H21F:

Vibrational wavenumbers, cm⁻¹: 78, 84, 125, 165, 204, 261, 266, 286, 310, 336, 357, 382, 412, 446, 454, 485, 503, 553, 568, 730, 781, 802, 850, 863, 867, 891, 918, 943, 965, 970, 996, 1006, 1050, 1062, 1066, 1077, 1080, 1106, 1119, 1125, 1151, 1167, 1180, 1184, 1223, 1247, 1263, 1264, 1282, 1296, 1303, 1313, 1326, 1342, 1357, 1362, 1370, 1376, 1379, 1385, 1391, 1394, 1401, 1408, 1424, 1441, 1484, 1486, 1488, 1494, 1499, 1501, 1505, 1508, 1532, 2970, 2989, 3004, 3006, 3017, 3020, 3022, 3031, 3035, 3044, 3048, 3060, 3061, 3063, 3068, 3073, 3073, 3078, 3087, 3090, 3108
Zero-point energy: 197.6 kcal/mol
Entropy at 298.15 K (vibrations below 60 cm^-1 counted as 60): 443.8 J/(mol K)
Rotational constants (GHz): 1.406, 0.494, 0.417